**Enthalpies of homolysis (calculated, isolated molecules, 298.15 K, ±0.5 kcal/mol)**

C#Cc1ccc(CN)nc1:

bond: radicals formed | enthalpy of homolysis (kcal/mol)
C-C: [C]#C + NCc1cc[c]cn1 | 140.2
C-H: [C]#Cc1ccc(CN)nc1 + [H] | 130.7
C-H: C#Cc1c[c]c(CN)nc1 + [H] | 113.1
C-H: C#Cc1[c]cc(CN)nc1 + [H] | 113.0
C-H: C#Cc1[c]nc(CN)cc1 + [H] | 108.0
N-H: C#Cc1ccc(C[NH])nc1 + [H] | 99.4
C-C: C#Cc1cc[c]nc1 + [CH2]N | 92.8
C-H: C#Cc1ccc([CH]N)nc1 + [H] | 74.9
C-N: C#Cc1ccc([CH2])nc1 + [NH2] | 73.7

CCc1ccnc(C#N)n1:

C-C: CCc1ccn[c]n1 + [C]#N | 125.1
C-H: CCc1[c]cnc(C#N)n1 + [H] | 114.7
C-H: CCc1c[c]nc(C#N)n1 + [H] | 107.9
C-H: [CH2]Cc1ccnc(C#N)n1 + [H] | 102.3
C-C: [CH2]C + N#Cc1n[c]ccn1 | 101.2
C-H: C[CH]c1ccnc(C#N)n1 + [H] | 87.9
C-C: [CH3] + [CH2]c1ccnc(C#N)n1 | 80.5

CCOC(=O)c1c(C(=O)OC2CCCNCC2)cnnc1B(O)O:

B-O: CCOC(=O)c1c(C(=O)OC2CCCNCC2)cnnc1[B]O + [OH] | 152.0
O-H: CCOC(=O)c1c(C(=O)OC2CCCNCC2)cnnc1B([O])O + [H] | 117.5
C-B: CCOC(=O)c1[c]nncc1C(=O)OC1CCCNCC1 + O[B]O | 116.8
C-H: CCOC(=O)c1c(C(=O)OC2CCCNCC2)[c]nnc1B(O)O + [H] | 110.0
C-C: CCOC(=O)c1[c]cnnc1B(O)O + O=[C]OC1CCCNCC1 | 103.6
C-H: [CH2]COC(=O)c1c(C(=O)OC2CCCNCC2)cnnc1B(O)O + [H] | 103.5
C-O: CCOC(=O)c1c([C]=O)cnnc1B(O)O + [O]C1CCCNCC1 | 103.1
C-C: CCO[C]=O + O=C(OC1CCCNCC1)c1[c]c(B(O)O)nnc1 | 102.2
C-H: C[CH]OC(=O)c1c(C(=O)OC2CCCNCC2)cnnc1B(O)O + [H] | 98.7
C-H: CCOC(=O)c1c(C(=O)OC2C[CH]CNCC2)cnnc1B(O)O + [H] | 98.3
C-H: CCOC(=O)c1c(C(=O)O[C]2CCCNCC2)cnnc1B(O)O + [H] | 97.8
C-H: CCOC(=O)c1c(C(=O)OC2[CH]CCNCC2)cnnc1B(O)O + [H] | 97.4
C-H: CCOC(=O)c1c(C(=O)OC2[CH]CNCCC2)cnnc1B(O)O + [H] | 97.1
C-H: CCOC(=O)c1c(C(=O)OC2CC[CH]NCC2)cnnc1B(O)O + [H] | 94.8
N-H: CCOC(=O)c1c(C(=O)OC2CCC[N]CC2)cnnc1B(O)O + [H] | 93.5
C-O: [CH2]C + [O]C(=O)c1c(C(=O)OC2CCCNCC2)cnnc1B(O)O | 93.0
C-C: [CH3] + [CH2]OC(=O)c1c(C(=O)OC2CCCNCC2)cnnc1B(O)O | 91.5
C-O: CCOC(=O)c1c(C([O])=O)cnnc1B(O)O + [CH]1CCCNCC1 | 91.3
C-O: CC[O] + O=[C]c1c(C(=O)OC2CCCNCC2)cnnc1B(O)O | 90.0
C-H: CCOC(=O)c1c(C(=O)OC2C[CH]NCCC2)cnnc1B(O)O + [H] | 88.7

CC#CNC(=S)NC(N)=O:

C-C: [CH3] + [C]#CNC(=S)NC(N)=O | 115.5
C-N: [C]#CC + [NH]C(=S)NC(N)=O | 110.6
N-H: CC#CNC(=S)NC([NH])=O + [H] | 107.8
C-N: CC#CNC(=S)N[C]=O + [NH2] | 102.4
C-N: CC#CN[C]=S + [NH]C(N)=O | 100.0
N-H: CC#CNC(=S)[N]C(N)=O + [H] | 96.1
N-H: CC#C[N]C(=S)NC(N)=O + [H] | 92.0
C-H: [CH2]C#CNC(=S)NC(N)=O + [H] | 90.1
C-N: CC#CNC([NH])=S + N[C]=O | 89.2
C-N: CC#C[NH] + NC(=O)N[C]=S | 75.1

CN=C(CP(C)C)OC:

C-H: [CH2]OC(CP(C)C)=NC + [H] | 98.9
C-H: [CH2]P(C)CC(=NC)OC + [H] | 97.8
C-O: CN=[C]CP(C)C + C[O] | 95.4
C-H: CN=C([CH]P(C)C)OC + [H] | 90.0
C-C: CN=[C]OC + [CH2]P(C)C | 89.6
C-H: [CH2]N=C(CP(C)C)OC + [H] | 89.2
C-N: [CH3] + COC(=[N])CP(C)C | 78.8
C-P: CN=C(C[P]C)OC + [CH3] | 74.3
C-O: CN=C([O])CP(C)C + [CH3] | 70.6
C-P: [CH2]C(=NC)OC + C[P]C | 67.4

N#CCCC(=O)NCOc1ccccc1:

C-C: [C]#N + [CH2]CC(=O)NCOc1ccccc1 | 120.8
C-H: N#CCCC(=O)NCOc1[c]cccc1 + [H] | 114.6
C-H: N#CCCC(=O)NCOc1cc[c]cc1 + [H] | 113.7
C-H: N#CCCC(=O)NCOc1c[c]ccc1 + [H] | 112.7
N-H: N#CCCC(=O)[N]COc1ccccc1 + [H] | 109.5
C-O: N#CCCC(=O)NC[O] + [c]1ccccc1 | 102.0
C-N: N#CCC[C]=O + [NH]COc1ccccc1 | 98.0
C-N: N#CCCC([NH])=O + [CH2]Oc1ccccc1 | 97.8
C-H: N#CC[CH]C(=O)NCOc1ccccc1 + [H] | 96.0
C-H: N#CCCC(=O)N[CH]Oc1ccccc1 + [H] | 95.6
C-H: N#C[CH]CC(=O)NCOc1ccccc1 + [H] | 93.4
C-C: [CH2]CC#N + O=[C]NCOc1ccccc1 | 89.6
C-C: [CH2]C#N + [CH2]C(=O)NCOc1ccccc1 | 79.7
C-O: [CH2]NC(=O)CCC#N + [O]c1ccccc1 | 63.5